## Isomers (computed, isolated molecules, 298.15 K)

### C11H19NOS2 (±1 kJ/mol)

{"isomer": "CS[C@H]1CCCC[C@@H]1C(=O)NC1CSC1", "enthalpy_above_the_lowest_of_these_kj_per_mol": 0.0}
{"isomer": "CS[C@H]1CCCC[C@H]1C(=O)NC1CSC1", "enthalpy_above_the_lowest_of_these_kj_per_mol": 8.8}

### C12H9NO2S2 (±3 kJ/mol)

{"isomer": "O=C1NC(=O)[C@H](c2cccs2)[C@H]1c1cccs1", "enthalpy_above_the_lowest_of_these_kj_per_mol": 0.0}
{"isomer": "C#Cc1ccccc1NS(=O)(=O)c1cccs1", "enthalpy_above_the_lowest_of_these_kj_per_mol": 257.6}

### C17H16N4O2S (±1.4 kJ/mol)

{"isomer": "O=C(c1ccnc2ccccc12)[C@H](c1csnn1)[C@@H]1CNCOC1", "enthalpy_above_the_lowest_of_these_kj_per_mol": 0.0}
{"isomer": "O=C(c1ccnc2ccccc12)[C@H](c1csnn1)[C@H]1CNCOC1", "enthalpy_above_the_lowest_of_these_kj_per_mol": 5.9}